Calculated geometry (gas phase, Å, at the energy minimum):

20
C7H10ClFO
F 0.840 -2.294 -0.784
C -1.901 -1.335 -2.460
Cl 1.406 3.331 -0.939
O -0.629 -1.473 0.714
H -2.721 -1.731 -3.041
H 0.023 -1.084 2.571
C -0.271 -1.466 -0.616
C 1.255 1.427 0.966
C 0.309 -0.799 1.561
C -1.401 -1.999 -1.423
H -1.500 -0.374 -2.754
H 1.944 3.427 1.335
H 1.318 -1.165 1.368
H -1.788 -2.961 -1.114
H 0.046 -0.476 -0.951
C 1.167 2.900 0.789
H 2.207 0.964 0.731
C 0.231 0.682 1.381
H -0.728 1.144 1.587
H 0.193 3.282 1.079

Structure: C=C[C@H](F)OC/C=C/CCl